Computed conformers (gas phase, atoms numbered as in the SMILES, hydrogens last, ±0.004 eV)

**C[Si](C)(C)[C@@H]1CSC[C@@H]2C[C@](CCO)(C(F)F)[C@H]2C1**

conformer,shape,ΔE (eV)
1,C1-Si2-C5-C6 177°; C10-C11-C12-C13 -71°; C11-C12-C13-O14 -69°; C12-C13-O14-H41 -57°; C10-C11-C15-F16 -54°,0.000
2,C1-Si2-C5-C6 178°; C10-C11-C12-C13 -64°; C11-C12-C13-O14 -68°; C12-C13-O14-H41 -174°; C10-C11-C15-F16 -164°,0.018
3,C1-Si2-C5-C6 -64°; C10-C11-C12-C13 -71°; C11-C12-C13-O14 -82°; C12-C13-O14-H41 85°; C10-C11-C15-F16 55°,0.038
4,C1-Si2-C5-C6 175°; C10-C11-C12-C13 -73°; C11-C12-C13-O14 169°; C12-C13-O14-H41 64°; C10-C11-C15-F16 -53°,0.051

**C[Si](C)(C)[C@@H]1CSC[C@H]2C[C@@](CCO)(C(F)F)[C@H]2C1**

conformer,shape,ΔE (eV)
1,C1-Si2-C5-C6 -166°; C10-C11-C12-C13 81°; C11-C12-C13-O14 -56°; C12-C13-O14-H41 81°; C10-C11-C15-F16 -62°,0.000
2,C1-Si2-C5-C6 -165°; C10-C11-C12-C13 -43°; C11-C12-C13-O14 -72°; C12-C13-O14-H41 -173°; C10-C11-C15-F16 -67°,0.022
3,C1-Si2-C5-C6 75°; C10-C11-C12-C13 -169°; C11-C12-C13-O14 167°; C12-C13-O14-H41 70°; C10-C11-C15-F16 -73°,0.036
4,C1-Si2-C5-C6 -164°; C10-C11-C12-C13 66°; C11-C12-C13-O14 71°; C12-C13-O14-H41 174°; C10-C11-C15-F16 48°,0.039
5,C1-Si2-C5-C6 -167°; C10-C11-C12-C13 -48°; C11-C12-C13-O14 177°; C12-C13-O14-H41 59°; C10-C11-C15-F16 -68°,0.056

**C[Si](C)(C)[C@@H]1CSC[C@H]2C[C@](CCO)(C(F)F)[C@@H]2C1**

conformer,shape,ΔE (eV)
1,C1-Si2-C5-C6 59°; C10-C11-C12-C13 162°; C11-C12-C13-O14 64°; C12-C13-O14-H41 62°; C10-C11-C15-F16 78°,0.000
2,C1-Si2-C5-C6 -64°; C10-C11-C12-C13 -65°; C11-C12-C13-O14 -70°; C12-C13-O14-H41 -60°; C10-C11-C15-F16 -52°,0.042
3,C1-Si2-C5-C6 57°; C10-C11-C12-C13 -56°; C11-C12-C13-O14 -70°; C12-C13-O14-H41 -175°; C10-C11-C15-F16 -166°,0.058
4,C1-Si2-C5-C6 57°; C10-C11-C12-C13 172°; C11-C12-C13-O14 -60°; C12-C13-O14-H41 179°; C10-C11-C15-F16 74°,0.062
5,C1-Si2-C5-C6 57°; C10-C11-C12-C13 37°; C11-C12-C13-O14 -80°; C12-C13-O14-H41 -175°; C10-C11-C15-F16 -168°,0.098

**COC=C=CC(F)F**

conformer,shape,ΔE (eV)
1,C1-O2-C3-C4 0°; C4-C5-C6-F7 125°,0.000
2,C1-O2-C3-C4 -158°; C4-C5-C6-F7 123°,0.156
3,C1-O2-C3-C4 -171°; C4-C5-C6-F7 121°,0.158